# Calculated conformers of N#Cc1ccc([C@@H]2O[C@H]2OC(F)(F)F)cc1 (isolated molecules, atoms numbered as in the SMILES, hydrogens last, machine-learned potential, ±0.1 kcal/mol)

conformer,shape,ΔE (kcal/mol)
1,C5-C6-C7-O8 -167°; O8-C9-O10-C11 -95°; C9-O10-C11-F12 176°,0.00
2,C5-C6-C7-O8 15°; O8-C9-O10-C11 160°; C9-O10-C11-F12 177°,0.81